**Calculated acidities of CC(=O)Oc1nc(C(=O)O)co1 (gas phase, 298.15 K, ±2 kJ/mol)**

ion formed,atom,deprotonation enthalpy (kJ/mol)
CC(=O)Oc1nc(C(=O)[O-])co1,O,1406.1